**Effects of one substituent, computed (gas phase, 298.15 K, from a machine-learned potential, ±0.5 kcal/mol)**

**Bond dissociation enthalpy**

| substituent | molecule | product | bond dissociation enthalpy (kcal/mol) |
| --- | --- | --- | --- |
| trifluoromethyl | C=Cc1ccc(C(F)(F)F)nn1 | C=Cc1[c]cc(C(F)(F)F)nn1 + [H] | 111.1 |
| methylthio | C=Cc1ccc(SC)nn1 | C=Cc1[c]cc(SC)nn1 + [H] | 110.5 |
| vinyl | C=Cc1ccc(C=C)nn1 | C=Cc1[c]cc(C=C)nn1 + [H] | 110.2 |
| aminomethyl | C=Cc1ccc(CN)nn1 | C=Cc1[c]cc(CN)nn1 + [H] | 110.0 |
| ethyl | C=Cc1ccc(CC)nn1 | C=Cc1[c]cc(CC)nn1 + [H] | 110.0 |
| H | C=Cc1cccnn1 | C=Cc1[c]ccnn1 + [H] | 110.1 |
| acetyl | C=Cc1ccc(C(C)=O)nn1 | C=Cc1[c]cc(C(C)=O)nn1 + [H] | 110.5 |
| methyl | C=Cc1ccc(C)nn1 | C=Cc1[c]cc(C)nn1 + [H] | 110.0 |
| methoxy | C=Cc1ccc(OC)nn1 | C=Cc1[c]cc(OC)nn1 + [H] | 110.6 |
| fluoro | C=Cc1ccc(F)nn1 | C=Cc1[c]cc(F)nn1 + [H] | 111.0 |
| acetamido | C=Cc1ccc(NC(C)=O)nn1 | C=Cc1[c]cc(NC(C)=O)nn1 + [H] | 110.9 |
| dimethylamino | C=Cc1ccc(N(C)C)nn1 | C=Cc1[c]cc(N(C)C)nn1 + [H] | 110.0 |
| isopropyl | C=Cc1ccc(C(C)C)nn1 | C=Cc1[c]cc(C(C)C)nn1 + [H] | 110.0 |
| carboxy | C=Cc1ccc(C(=O)O)nn1 | C=Cc1[c]cc(C(=O)O)nn1 + [H] | 111.4 |
| nitro | C=Cc1ccc([N+](=O)[O-])nn1 | C=Cc1[c]cc([N+](=O)[O-])nn1 + [H] | 111.5 |
| phenyl | C=Cc1ccc(-c2ccccc2)nn1 | C=Cc1[c]cc(-c2ccccc2)nn1 + [H] | 110.1 |
| chloro | C=Cc1ccc(Cl)nn1 | C=Cc1[c]cc(Cl)nn1 + [H] | 110.7 |
| hydroxy | C=Cc1ccc(O)nn1 | C=Cc1[c]cc(O)nn1 + [H] | 110.9 |
| methylsulfonyl | C=Cc1ccc(S(C)(=O)=O)nn1 | C=Cc1[c]cc(S(C)(=O)=O)nn1 + [H] | 111.1 |
| hydroxymethyl | C=Cc1ccc(CO)nn1 | C=Cc1[c]cc(CO)nn1 + [H] | 110.9 |
| ethynyl | C#Cc1ccc(C=C)nn1 | C#Cc1c[c]c(C=C)nn1 + [H] | 110.3 |
| carbamoyl | C=Cc1ccc(C(N)=O)nn1 | C=Cc1[c]cc(C(N)=O)nn1 + [H] | 110.9 |
| benzyl | C=Cc1ccc(Cc2ccccc2)nn1 | C=Cc1[c]cc(Cc2ccccc2)nn1 + [H] | 110.1 |
| methoxycarbonyl | C=Cc1ccc(C(=O)OC)nn1 | C=Cc1[c]cc(C(=O)OC)nn1 + [H] | 110.6 |
| amino | C=Cc1ccc(N)nn1 | C=Cc1[c]cc(N)nn1 + [H] | 110.4 |
| tert-butyl | C=Cc1ccc(C(C)(C)C)nn1 | C=Cc1[c]cc(C(C)(C)C)nn1 + [H] | 109.7 |
| bromo | C=Cc1ccc(Br)nn1 | C=Cc1[c]cc(Br)nn1 + [H] | 110.5 |
| acetoxy | C=Cc1ccc(OC(C)=O)nn1 | C=Cc1[c]cc(OC(C)=O)nn1 + [H] | 110.8 |
| cyano | C=Cc1ccc(C#N)nn1 | C=Cc1[c]cc(C#N)nn1 + [H] | 111.1 |
| formyl | C=Cc1ccc(C=O)nn1 | C=Cc1[c]cc(C=O)nn1 + [H] | 110.7 |
| cyclopropyl | C=Cc1ccc(C2CC2)nn1 | C=Cc1[c]cc(C2CC2)nn1 + [H] | 110.1 |
| mercapto | C=Cc1ccc(S)nn1 | C=Cc1[c]cc(S)nn1 + [H] | 110.6 |

| substituent | molecule | product | bond dissociation enthalpy (kcal/mol) |
| --- | --- | --- | --- |
| amino | CC(=O)c1cocc1N | CC(=O)c1co[c]c1N + [H] | 117.3 |
| formyl | CC(=O)c1cocc1C=O | CC(=O)c1co[c]c1C=O + [H] | 121.2 |
| methyl | CC(=O)c1cocc1C | CC(=O)c1co[c]c1C + [H] | 120.4 |
| chloro | CC(=O)c1cocc1Cl | CC(=O)c1co[c]c1Cl + [H] | 121.8 |
| cyclopropyl | CC(=O)c1cocc1C1CC1 | CC(=O)c1co[c]c1C1CC1 + [H] | 120.2 |
| dimethylamino | CC(=O)c1cocc1N(C)C | CC(=O)c1co[c]c1N(C)C + [H] | 117.2 |
| methoxy | COc1cocc1C(C)=O | COc1[c]occ1C(C)=O + [H] | 120.8 |
| bromo | CC(=O)c1cocc1Br | CC(=O)c1co[c]c1Br + [H] | 121.7 |
| carbamoyl | CC(=O)c1cocc1C(N)=O | CC(=O)c1co[c]c1C(N)=O + [H] | 122.2 |
| hydroxy | CC(=O)c1cocc1O | CC(=O)c1co[c]c1O + [H] | 122.2 |
| hydroxymethyl | CC(=O)c1cocc1CO | CC(=O)c1co[c]c1CO + [H] | 120.8 |
| ethyl | CCc1cocc1C(C)=O | CCc1[c]occ1C(C)=O + [H] | 120.2 |
| tert-butyl | CC(=O)c1cocc1C(C)(C)C | CC(=O)c1co[c]c1C(C)(C)C + [H] | 119.7 |
| benzyl | CC(=O)c1cocc1Cc1ccccc1 | CC(=O)c1co[c]c1Cc1ccccc1 + [H] | 120.8 |
| H | CC(=O)c1ccoc1 | CC(=O)c1c[c]oc1 + [H] | 120.3 |
| methylthio | CSc1cocc1C(C)=O | CSc1[c]occ1C(C)=O + [H] | 120.8 |
| methoxycarbonyl | COC(=O)c1cocc1C(C)=O | COC(=O)c1[c]occ1C(C)=O + [H] | 120.7 |
| mercapto | CC(=O)c1cocc1S | CC(=O)c1co[c]c1S + [H] | 121.4 |
| carboxy | CC(=O)c1cocc1C(=O)O | CC(=O)c1co[c]c1C(=O)O + [H] | 122.5 |
| nitro | CC(=O)c1cocc1[N+](=O)[O-] | CC(=O)c1co[c]c1[N+](=O)[O-] + [H] | 122.3 |
| acetoxy | CC(=O)Oc1cocc1C(C)=O | CC(=O)Oc1[c]occ1C(C)=O + [H] | 121.3 |
| aminomethyl | CC(=O)c1cocc1CN | CC(=O)c1co[c]c1CN + [H] | 120.5 |
| ethynyl | C#Cc1cocc1C(C)=O | C#Cc1[c]occ1C(C)=O + [H] | 120.9 |
| trifluoromethyl | CC(=O)c1cocc1C(F)(F)F | CC(=O)c1co[c]c1C(F)(F)F + [H] | 121.4 |
| phenyl | CC(=O)c1cocc1-c1ccccc1 | CC(=O)c1co[c]c1-c1ccccc1 + [H] | 120.5 |
| isopropyl | CC(=O)c1cocc1C(C)C | CC(=O)c1co[c]c1C(C)C + [H] | 120.0 |
| acetamido | CC(=O)Nc1cocc1C(C)=O | CC(=O)Nc1[c]occ1C(C)=O + [H] | 122.2 |
| acetyl | CC(=O)c1cocc1C(C)=O | CC(=O)c1[c]occ1C(C)=O + [H] | 119.1 |
| fluoro | CC(=O)c1cocc1F | CC(=O)c1co[c]c1F + [H] | 122.1 |
| methylsulfonyl | CC(=O)c1cocc1S(C)(=O)=O | CC(=O)c1co[c]c1S(C)(=O)=O + [H] | 122.7 |
| cyano | CC(=O)c1cocc1C#N | CC(=O)c1co[c]c1C#N + [H] | 121.4 |

**Proton affinity**

| substituent | molecule | product | proton affinity (kcal/mol) |
| --- | --- | --- | --- |
| methylthio | C#CN1CCC(SC)CC1=O | C#CN1CCC(SC)CC1=[OH+] | 215.8 |
| phenyl | C#CN1CCC(c2ccccc2)CC1=O | C#CN1CCC(c2ccccc2)CC1=[OH+] | 216.0 |
| mercapto | C#CN1CCC(S)CC1=O | C#CN1CCC(S)CC1=[OH+] | 213.3 |
| acetoxy | C#CN1CCC(OC(C)=O)CC1=O | C#CN1CCC(OC(C)=O)CC1=[OH+] | 213.9 |
| isopropyl | C#CN1CCC(C(C)C)CC1=O | C#CN1CCC(C(C)C)CC1=[OH+] | 216.9 |
| fluoro | C#CN1CCC(F)CC1=O | C#CN1CCC(F)CC1=[OH+] | 211.5 |
| methylsulfonyl | C#CN1CCC(S(C)(=O)=O)CC1=O | C#CN1CCC(S(C)(=O)=O)CC1=[OH+] | 215.1 |
| amino | C#CN1CCC(N)CC1=O | C#CN1CCC(N)CC1=[OH+] | 217.7 |
| tert-butyl | C#CN1CCC(C(C)(C)C)CC1=O | C#CN1CCC(C(C)(C)C)CC1=[OH+] | 217.4 |
| ethynyl | C#CC1CCN(C#C)C(=O)C1 | C#CC1CCN(C#C)C(=[OH+])C1 | 212.6 |
| nitro | C#CN1CCC([N+](=O)[O-])CC1=O | C#CN1CCC([N+](=O)[O-])CC1=[OH+] | 209.0 |
| vinyl | C#CN1CCC(C=C)CC1=O | C#CN1CCC(C=C)CC1=[OH+] | 215.8 |
| aminomethyl | C#CN1CCC(CN)CC1=O | C#CN1CCC(CN)CC1=[OH+] | 219.1 |
| hydroxymethyl | C#CN1CCC(CO)CC1=O | C#CN1CCC(CO)CC1=[OH+] | 219.5 |
| methyl | C#CN1CCC(C)CC1=O | C#CN1CCC(C)CC1=[OH+] | 215.7 |
| dimethylamino | C#CN1CCC(N(C)C)CC1=O | C#CN1CCC(N(C)C)CC1=[OH+] | 218.4 |
| formyl | C#CN1CCC(C=O)CC1=O | C#CN1CCC(C=O)CC1=[OH+] | 214.7 |
| carbamoyl | C#CN1CCC(C(N)=O)CC1=O | C#CN1CCC(C(N)=O)CC1=[OH+] | 219.8 |
| cyclopropyl | C#CN1CCC(C2CC2)CC1=O | C#CN1CCC(C2CC2)CC1=[OH+] | 216.0 |
| bromo | C#CN1CCC(Br)CC1=O | C#CN1CCC(Br)CC1=[OH+] | 211.9 |
| carboxy | C#CN1CCC(C(=O)O)CC1=O | C#CN1CCC(C(=O)O)CC1=[OH+] | 215.6 |
| hydroxy | C#CN1CCC(O)CC1=O | C#CN1CCC(O)CC1=[OH+] | 215.3 |
| trifluoromethyl | C#CN1CCC(C(F)(F)F)CC1=O | C#CN1CCC(C(F)(F)F)CC1=[OH+] | 209.6 |
| chloro | C#CN1CCC(Cl)CC1=O | C#CN1CCC(Cl)CC1=[OH+] | 211.7 |
| benzyl | C#CN1CCC(Cc2ccccc2)CC1=O | C#CN1CCC(Cc2ccccc2)CC1=[OH+] | 217.0 |
| ethyl | C#CN1CCC(CC)CC1=O | C#CN1CCC(CC)CC1=[OH+] | 216.3 |
| methoxy | C#CN1CCC(OC)CC1=O | C#CN1CCC(OC)CC1=[OH+] | 216.5 |
| cyano | C#CN1CCC(C#N)CC1=O | C#CN1CCC(C#N)CC1=[OH+] | 208.0 |
| acetamido | C#CN1CCC(NC(C)=O)CC1=O | C#CN1CCC(NC(C)=O)CC1=[OH+] | 219.0 |
| methoxycarbonyl | C#CN1CCC(C(=O)OC)CC1=O | C#CN1CCC(C(=O)OC)CC1=[OH+] | 215.2 |
| acetyl | C#CN1CCC(C(C)=O)CC1=O | C#CN1CCC(C(C)=O)CC1=[OH+] | 217.8 |
| H | C#CN1CCCCC1=O | C#CN1CCCCC1=[OH+] | 214.9 |